Geometry and vibrations (calculated, isolated molecules, Å, at the energy minimum)

CCNC(=O)C[SiH3], C4H11NOSi

Vibrational wavenumbers, cm⁻¹: 19, 58, 76, 124, 166, 221, 306, 371, 394, 458, 520, 554, 652, 700, 773, 823, 855, 916, 937, 955, 965, 968, 1077, 1117, 1139, 1182, 1190, 1299, 1343, 1397, 1418, 1454, 1484, 1500, 1512, 1553, 1729, 2250, 2252, 2288, 3042, 3056, 3071, 3112, 3116, 3127, 3139, 3664
Zero-point energy: 91.9 kcal/mol
Entropy at 298.15 K (vibrations below 60 cm^-1 counted as 60): 405.4 J/(mol K)
Rotational constants (GHz): 4.085, 1.067, 1.022

18
CCNC(=O)C[SiH3]
H -0.964 2.320 -1.044
H -1.270 -1.507 -1.255
H 0.629 4.012 -0.437
C -1.545 -2.002 -0.326
H -0.329 -0.135 1.708
C 0.900 0.037 0.089
N 0.078 -0.632 0.938
H 0.802 1.751 1.420
H 1.170 2.423 -2.162
O 1.365 -0.487 -0.911
C 1.187 1.474 0.438
Si 0.474 2.612 -0.880
H -2.408 -1.492 0.101
H -1.832 -3.028 -0.554
H 2.269 1.604 0.446
C -0.371 -1.980 0.639
H 0.476 -2.510 0.210
H -0.630 -2.460 1.581

CSc1csc(C(N)=O)n1, C5H6N2OS2

Vibrational wavenumbers, cm⁻¹: 29, 66, 111, 132, 158, 192, 247, 267, 314, 360, 413, 494, 504, 605, 634, 672, 731, 736, 760, 777, 867, 928, 980, 996, 1094, 1119, 1151, 1290, 1354, 1393, 1455, 1471, 1492, 1516, 1611, 1764, 3058, 3154, 3163, 3261, 3601, 3747
Zero-point energy: 69.6 kcal/mol
Entropy at 298.15 K (vibrations below 60 cm^-1 counted as 60): 430.2 J/(mol K)
Rotational constants (GHz): 1.857, 0.640, 0.489

16
CSc1csc(C(N)=O)n1
C 1.032 0.483 -0.792
C -0.164 -1.250 -1.929
S 1.321 -0.452 -2.197
S -2.376 -1.247 -0.279
H 2.287 2.888 1.100
H -1.762 -0.319 1.851
H 0.794 1.981 1.186
O 3.063 1.668 -0.987
C 2.033 1.499 -0.362
H -3.055 -1.533 1.953
C -2.096 -1.291 1.502
N -0.092 0.246 -0.171
H -0.511 -2.041 -2.570
C -0.784 -0.746 -0.815
N 1.679 2.171 0.751
H -1.368 -2.056 1.758

CN1CC[C@H]2OCNC[C@]2(Cl)[C@H]1C#N, C9H14ClN3O

Vibrational wavenumbers, cm⁻¹: 78, 111, 125, 162, 174, 204, 242, 261, 277, 297, 343, 370, 373, 393, 412, 448, 469, 541, 568, 574, 603, 638, 734, 814, 850, 876, 902, 945, 978, 989, 1013, 1029, 1083, 1090, 1112, 1117, 1132, 1146, 1182, 1188, 1208, 1211, 1225, 1263, 1288, 1312, 1329, 1348, 1358, 1362, 1372, 1393, 1406, 1413, 1425, 1466, 1483, 1492, 1502, 1507, 1508, 1513, 1514, 2298, 2889, 2908, 2921, 2952, 3009, 3025, 3071, 3095, 3097, 3116, 3128, 3145, 3149, 3534
Zero-point energy: 147.4 kcal/mol
Entropy at 298.15 K (vibrations below 60 cm^-1 counted as 60): 455.0 J/(mol K)
Rotational constants (GHz): 0.953, 0.581, 0.453

28
CN1CC[C@H]2OCNC[C@]2(Cl)[C@H]1C#N
C 0.489 0.548 1.821
H 0.349 0.241 -2.825
N -0.067 -1.679 0.897
H -1.452 -0.778 -0.434
H 1.554 0.332 1.881
H 0.233 1.251 2.613
N -0.086 -2.789 -2.368
H 1.071 3.892 -1.007
H -0.589 -3.637 0.359
H -0.546 -3.308 2.092
C -0.825 -2.901 1.123
H 1.711 2.039 -2.239
C 0.438 0.178 -0.660
C -0.389 -1.086 -0.392
H -1.399 -0.477 2.019
C -0.199 -2.055 -1.482
H -1.008 1.014 -1.997
H -0.910 1.374 0.437
Cl 2.175 -0.248 -0.722
C 0.492 2.978 -0.937
C 0.174 1.165 0.483
C -0.324 -0.727 1.975
H -1.911 -2.723 1.120
C 0.076 0.868 -1.978
H -0.071 -1.223 2.911
H -0.576 3.215 -0.886
N 0.716 2.166 -2.098
O 0.877 2.366 0.295

COc1cc(Oc2cnnc(C#N)n2)nnn1, C8H5N7O2

Vibrational wavenumbers, cm⁻¹: 20, 39, 56, 98, 139, 151, 175, 181, 229, 239, 247, 290, 359, 390, 460, 474, 492, 504, 556, 599, 618, 631, 683, 721, 757, 792, 803, 828, 889, 927, 954, 1008, 1011, 1032, 1053, 1071, 1093, 1183, 1184, 1198, 1201, 1268, 1347, 1355, 1364, 1430, 1435, 1498, 1503, 1511, 1568, 1584, 1595, 1640, 2301, 3072, 3159, 3189, 3218, 3239
Zero-point energy: 89.5 kcal/mol
Entropy at 298.15 K (vibrations below 60 cm^-1 counted as 60): 496.5 J/(mol K)
Rotational constants (GHz): 1.006, 0.250, 0.221

22
COc1cc(Oc2cnnc(C#N)n2)nnn1
N 4.532 0.735 0.309
C -0.132 0.904 0.091
N 3.329 -3.580 -1.058
N -1.263 0.536 -1.846
H 3.433 2.374 0.881
C -1.194 0.592 0.888
N -0.156 0.886 -1.242
C -2.332 0.235 0.166
N -2.354 0.210 -1.163
N 4.509 -0.535 -0.117
O 1.039 1.354 0.659
H -5.339 -0.695 0.801
C 3.390 1.349 0.544
N 2.115 -0.556 -0.047
C 3.334 -2.477 -0.712
C 2.167 0.685 0.355
C 3.323 -1.102 -0.268
H -1.163 0.611 1.965
C -4.576 -0.464 0.068
H -4.353 -1.331 -0.548
O -3.424 -0.093 0.842
H -4.884 0.360 -0.569

C=CCCC(=O)C[C@H](O)OC, C8H14O3

Vibrational wavenumbers, cm⁻¹: 24, 41, 65, 99, 110, 114, 174, 198, 258, 274, 304, 359, 408, 440, 480, 551, 561, 600, 648, 704, 785, 860, 908, 918, 938, 947, 994, 1015, 1030, 1057, 1086, 1130, 1144, 1152, 1187, 1204, 1237, 1248, 1266, 1293, 1325, 1360, 1366, 1390, 1410, 1452, 1459, 1471, 1477, 1484, 1490, 1497, 1523, 1698, 1753, 3015, 3022, 3032, 3044, 3070, 3078, 3101, 3101, 3137, 3138, 3150, 3151, 3239, 3704
Zero-point energy: 134.3 kcal/mol
Entropy at 298.15 K (vibrations below 60 cm^-1 counted as 60): 467.0 J/(mol K)
Rotational constants (GHz): 1.512, 0.730, 0.634

25
C=CCCC(=O)C[C@H](O)OC
C -1.336 2.432 -1.194
H -0.991 -0.677 1.469
H -0.469 2.717 -1.787
H -2.108 0.309 -2.441
C 1.462 0.218 2.085
C -1.209 -1.207 -1.169
H -1.392 3.048 -0.302
H 1.842 -1.829 1.633
H -1.142 -1.964 -1.949
H 0.838 -1.567 3.057
H -2.128 -1.344 -0.603
O -0.131 0.359 -2.675
H 2.860 1.731 1.647
C 2.609 0.681 1.593
O -1.236 1.088 -0.757
H -2.241 2.576 -1.791
C 0.008 -1.310 -0.274
C 1.037 -1.219 2.042
O 1.123 -1.294 -0.760
H 0.762 0.911 2.540
C -0.225 -1.412 1.210
H -0.676 -2.394 1.389
H 0.642 -0.043 -2.254
C -1.216 0.170 -1.823
H 3.318 0.020 1.114

C#C[C@H]1CCCC[C@@H]1Cc1ccccc1, C15H18

Vibrational wavenumbers, cm⁻¹: 37, 62, 74, 102, 132, 158, 233, 241, 255, 330, 363, 387, 414, 432, 433, 486, 516, 529, 541, 629, 641, 643, 645, 716, 764, 777, 812, 845, 865, 868, 891, 914, 923, 938, 985, 992, 1006, 1018, 1028, 1051, 1063, 1070, 1079, 1098, 1116, 1136, 1146, 1172, 1201, 1212, 1236, 1254, 1259, 1271, 1313, 1318, 1333, 1338, 1360, 1366, 1373, 1382, 1389, 1399, 1402, 1487, 1489, 1492, 1492, 1496, 1508, 1533, 1631, 1654, 2165, 3003, 3018, 3019, 3023, 3024, 3034, 3041, 3068, 3077, 3081, 3088, 3092, 3168, 3173, 3185, 3193, 3206, 3463
Zero-point energy: 181.4 kcal/mol
Entropy at 298.15 K (vibrations below 60 cm^-1 counted as 60): 479.3 J/(mol K)
Rotational constants (GHz): 0.900, 0.440, 0.355

33
C#C[C@H]1CCCC[C@@H]1Cc1ccccc1
H -1.318 -1.770 -3.684
C -1.646 -1.125 -2.881
C 2.252 -0.731 1.405
H -0.930 1.488 1.988
H 1.278 1.782 0.909
H 0.816 -1.013 -0.167
H 2.849 -1.595 1.111
H 0.667 -1.911 2.247
H -0.711 2.456 -0.288
H 1.890 -1.427 3.410
H -0.239 -0.151 3.731
H 3.877 0.616 -2.551
C -1.151 0.619 -1.272
C 3.190 0.382 -1.776
H -1.018 -0.158 1.384
C -2.960 -1.187 -2.431
C 1.478 -0.214 0.184
H -4.395 -0.377 -1.055
C -2.475 0.552 -0.836
C -0.751 -0.229 -2.307
H -3.656 -1.882 -2.879
H -2.807 1.211 -0.043
C 0.601 0.993 0.561
C -0.173 1.571 -0.636
C -0.324 0.619 1.717
H 2.951 0.047 1.725
C 2.407 0.108 -0.900
H 0.269 -0.180 -2.665
H 0.546 1.903 -1.386
C 1.314 -1.082 2.551
C -3.374 -0.343 -1.407
C 0.450 0.114 2.928
H 1.091 0.915 3.309